## Isomers, computed (isolated molecules, 298.15 K, ±0.3 kcal/mol)

### C11H20O

isomer                        ΔH relative to the lowest isomer listed (kcal/mol)
OCC[C@@H]1CC[C@H](C2CCC2)C1   0.0
OCC[C@@H]1CC[C@@H](C2CCC2)C1  0.1

### C12H13NO

isomer                  ΔH relative to the lowest isomer listed (kcal/mol)
COc1ccc(C/C=C/CC#N)cc1  0.0
COc1ccc(C/C=C\CC#N)cc1  2.1

### C10H14BN3O5

isomer                                            ΔH relative to the lowest isomer listed (kcal/mol)
NC(=O)[C@@H]1CCC[C@H](C(=O)c2cnon2)[C@H]1B(O)O    0.0
NC(=O)[C@@H]1CCC[C@H](C(=O)c2cnon2)[C@@H]1B(O)O   0.5
NC(=O)[C@@H]1CCC[C@@H](C(=O)c2cnon2)[C@@H]1B(O)O  0.5
NC(=O)[C@@H]1CCC[C@@H](C(=O)c2cnon2)[C@H]1B(O)O   5.4

### C5H6N4

isomer             ΔH relative to the lowest isomer listed (kcal/mol)
N#Cc1c[nH]c(CN)n1  0.0
Cn1cnc(C#N)c1N     3.1
CNc1nc(C#N)c[nH]1  3.8
CNc1ncc(C#N)[nH]1  4.0
CNc1nc[nH]c1C#N    4.5
N#Cc1nc(CN)c[nH]1  5.9
N#CCc1cc(N)n[nH]1  10.7
N#Cc1cc(CN)[nH]n1  14.1
N#CCNc1ccn[nH]1    23.7
C#Cn1cnc(CN)n1     56.7
NNC#Cc1cc[nH]n1    75.1
NNC#Cn1ccnc1       77.1